Computed positions (Å), displacements from the relaxed shape (Å), forces (kcal/mol/Å, ±0.2) and work on the way back, half of force times distance (kcal/mol), a distorted molecule. Atoms in the order of the SMILES, hydrogens last

N#CC[C@H]1C(=O)NC(=O)[C@H]1[N+](=O)[O-]

atom x y z dx dy dz Fx Fy Fz work
N1 -3.137 1.145 1.473 0.000 0.000 0.000 1.1 -0.1 0.1 0.0
C2 -1.993 0.984 1.506 0.000 0.000 0.000 -1.0 0.0 -0.1 0.0
C3 -0.545 0.783 1.480 0.000 0.000 0.000 -0.2 -0.4 -0.1 0.0
C4 -0.030 0.733 0.046 0.000 0.000 0.000 -0.9 0.3 0.6 0.0
C5 1.492 0.762 -0.029 0.000 0.000 0.000 2.1 -2.9 -3.8 0.0
O6 2.240 1.350 0.702 0.000 0.000 0.000 0.2 1.5 1.8 0.0
N7 1.850 0.029 -1.148 0.000 0.000 0.000 7.7 13.2 13.5 0.0
C8 0.819 -0.688 -1.716 0.000 0.000 0.000 -15.4 131.0 187.1 0.0
O9 0.870 -1.326 -2.614 -0.004 0.055 0.078 10.6 -148.2 -208.0 12.2
C10 -0.420 -0.452 -0.837 0.000 0.000 0.000 -4.4 4.0 8.8 0.0
N11 -0.601 -1.698 -0.020 0.000 0.000 0.000 0.2 1.8 -0.7 0.0
O12 0.354 -2.023 0.676 0.000 0.000 0.000 0.0 -0.5 0.1 0.0
O13 -1.666 -2.274 -0.092 0.000 0.000 0.000 -0.4 -0.7 -0.2 0.0
H14 -0.292 -0.129 2.019 0.000 0.000 0.000 0.0 0.2 0.0 0.0
H15 -0.054 1.608 1.991 0.000 0.000 0.000 0.3 0.6 0.3 0.0
H16 -0.365 1.634 -0.475 0.000 0.000 0.000 0.0 0.0 0.1 0.0
H17 2.803 -0.053 -1.463 0.000 0.000 0.000 0.1 0.2 0.5 0.0
H18 -1.326 -0.331 -1.420 0.000 0.000 0.000 0.0 0.0 0.1 0.0

Sum of the work: 12.2 kcal/mol. Energy above the relaxed shape: 10.9 kcal/mol